Calculated positions (pm), molecules relaxed and distorted. Atoms in the order of the SMILES, hydrogens last

# CO[C@](O)(CCl)[Si](C)(C)C

255 zJ higher:
{"atoms": ["C", "O", "C", "O", "C", "Cl", "Si", "C", "C", "C", "H", "H", "H", "H", "H", "H", "H", "H", "H", "H", "H", "H", "H", "H", "H"],
 "positions": [[26.5, -262.2, 149.8], [55.2, -154.6, 46.3], [-16.8, -35.5, 79.3], [29.4, 23.0, 199.1], [-163.6, -53.3, 102.1], [-252.7, -135.5, -28.7], [22.2, 74.1, -73.9], [7.6, -19.2, -230.3], [-96.0, 213.3, -75.6], [185.9, 131.7, -45.8], [108.2, -330.5, 123.5], [-67.4, -309.0, 138.2], [41.8, -222.6, 248.2], [130.4, 45.7, 178.5], [-209.4, 47.2, 128.8], [-176.2, -108.2, 197.9], [54.7, 43.5, -320.0], [82.2, -107.9, -223.9], [-84.3, -45.7, -258.1], [-100.0, 271.5, 24.0], [-72.4, 294.2, -155.1], [-204.1, 185.2, -95.8], [226.1, 191.0, -127.5], [258.6, 52.0, -27.6], [203.8, 210.7, 46.6]]}

Relaxed:
{"atoms": ["C", "O", "C", "O", "C", "Cl", "Si", "C", "C", "C", "H", "H", "H", "H", "H", "H", "H", "H", "H", "H", "H", "H", "H", "H", "H"],
 "positions": [[29.5, -261.0, 146.1], [48.9, -157.4, 50.5], [-17.3, -36.1, 76.7], [30.4, 23.0, 197.8], [-165.5, -52.7, 107.8], [-252.5, -133.4, -24.7], [22.7, 76.5, -74.0], [16.7, -18.3, -233.9], [-98.1, 218.6, -73.4], [196.6, 138.8, -44.3], [104.6, -336.4, 124.7], [-69.5, -305.6, 135.7], [43.3, -224.0, 247.6], [122.5, 46.7, 184.1], [-210.7, 44.9, 122.3], [-179.8, -112.0, 197.8], [54.1, 43.3, -316.0], [78.7, -107.6, -227.0], [-84.9, -49.4, -257.7], [-97.6, 270.4, 22.6], [-72.3, 291.3, -150.5], [-199.6, 184.1, -93.3], [230.9, 195.9, -130.7], [266.2, 55.9, -30.4], [203.0, 204.9, 42.3]]}

# C=C/C=C(\C=O)C1CCC1

767 zJ higher:
{"atoms": ["C", "C", "C", "C", "C", "O", "C", "C", "C", "C", "H", "H", "H", "H", "H", "H", "H", "H", "H", "H", "H", "H"],
 "positions": [[340.9, 132.1, 59.8], [270.3, 45.8, 9.3], [133.1, 37.0, 42.5], [53.2, -49.2, -2.9], [90.4, -193.6, -69.2], [19.1, -275.5, -84.5], [-100.6, -45.2, 21.2], [-181.1, -50.9, -88.6], [-289.7, 42.5, -14.0], [-180.1, 75.2, 77.2], [310.5, 214.2, 122.8], [455.5, 142.0, 53.4], [320.4, -58.4, -53.5], [98.3, 117.5, 94.2], [187.7, -193.5, -101.0], [-127.5, -150.2, 74.0], [-133.9, 14.5, -172.2], [-239.4, -134.6, -134.2], [-341.6, 122.6, -56.3], [-356.1, -17.9, 31.1], [-116.1, 164.2, 37.2], [-175.9, 90.7, 174.4]]}

Relaxed:
{"atoms": ["C", "C", "C", "C", "C", "O", "C", "C", "C", "C", "H", "H", "H", "H", "H", "H", "H", "H", "H", "H", "H", "H"],
 "positions": [[349.6, 137.6, 60.8], [275.2, 35.4, 16.7], [131.1, 32.3, 35.2], [44.8, -64.5, -2.7], [90.9, -187.0, -70.5], [16.1, -278.0, -99.9], [-102.4, -56.5, 21.6], [-197.9, -47.7, -100.2], [-289.7, 41.5, -14.0], [-167.7, 72.3, 75.6], [304.4, 221.5, 112.0], [456.7, 139.3, 46.8], [324.1, -46.7, -33.9], [90.4, 118.7, 86.6], [198.0, -194.2, -94.6], [-133.0, -142.0, 82.2], [-151.8, 9.5, -180.8], [-237.2, -140.9, -139.7], [-339.3, 125.4, -62.2], [-363.6, -18.2, 39.1], [-115.6, 161.0, 39.1], [-182.6, 81.2, 182.9]]}

# C[Si](C)(C)/C=C/[C@H]1C[C@@H]1CCO

83 zJ higher:
{"atoms": ["C", "Si", "C", "C", "C", "C", "C", "C", "C", "C", "C", "O", "H", "H", "H", "H", "H", "H", "H", "H", "H", "H", "H", "H", "H", "H", "H", "H", "H", "H", "H", "H"],
 "positions": [[49.3, -310.8, 190.0], [151.2, -206.4, 73.3], [137.9, -274.1, -100.5], [329.7, -210.1, 128.6], [88.6, -31.4, 75.8], [46.5, 34.6, -33.2], [-5.1, 172.4, -35.6], [19.1, 258.5, -157.7], [-118.3, 206.6, -130.2], [-227.5, 298.8, -82.9], [-320.0, 232.5, 17.8], [-375.0, 108.1, -35.2], [54.3, -272.3, 291.9], [-55.6, -312.9, 160.2], [85.7, -413.8, 191.7], [34.9, -273.0, -136.2], [198.6, -216.6, -170.4], [173.0, -377.3, -103.5], [367.7, -312.3, 131.2], [392.8, -152.2, 61.1], [340.7, -167.9, 228.6], [84.9, 22.9, 170.1], [48.4, -15.1, -130.0], [-6.2, 223.6, 59.7], [75.7, 214.5, -238.4], [37.2, 363.7, -141.0], [-150.8, 125.2, -193.9], [-182.8, 387.0, -36.0], [-286.1, 333.7, -168.2], [-400.5, 300.2, 45.4], [-264.1, 207.8, 108.6], [-316.4, 47.9, -42.2]]}

Relaxed:
{"atoms": ["C", "Si", "C", "C", "C", "C", "C", "C", "C", "C", "C", "O", "H", "H", "H", "H", "H", "H", "H", "H", "H", "H", "H", "H", "H", "H", "H", "H", "H", "H", "H", "H"],
 "positions": [[49.3, -310.8, 190.0], [151.2, -206.4, 73.3], [137.9, -274.1, -100.5], [329.7, -210.1, 128.6], [88.6, -31.4, 75.8], [46.5, 34.6, -33.2], [-5.1, 172.4, -35.6], [19.1, 258.5, -157.7], [-118.3, 206.6, -130.2], [-227.5, 298.8, -82.9], [-320.0, 232.5, 17.8], [-383.0, 116.3, -34.3], [54.3, -272.3, 291.9], [-55.6, -312.9, 160.2], [85.7, -413.8, 191.7], [34.9, -273.0, -136.2], [198.6, -216.6, -170.4], [173.0, -377.3, -103.5], [367.7, -312.3, 131.2], [392.8, -152.2, 61.1], [340.7, -167.9, 228.6], [84.9, 22.9, 170.1], [48.4, -15.1, -130.0], [-6.2, 223.6, 59.7], [75.7, 214.5, -238.4], [37.2, 363.7, -141.0], [-150.8, 125.2, -193.9], [-182.8, 387.0, -36.0], [-286.1, 333.7, -168.2], [-400.5, 300.2, 45.4], [-264.1, 207.8, 108.6], [-316.4, 47.9, -42.2]]}

# C#CCc1cc(=O)cco1

1026 zJ higher:
{"atoms": ["C", "C", "C", "C", "C", "C", "O", "C", "C", "O", "H", "H", "H", "H", "H", "H"],
 "positions": [[-335.4, 130.7, 63.3], [-231.5, 85.4, -27.2], [-132.8, 51.5, -96.4], [-2.4, 6.6, -58.9], [28.6, 3.1, 87.9], [151.8, -37.3, 127.2], [187.1, -55.1, 246.0], [246.0, -88.1, 16.1], [209.2, -93.4, -101.4], [83.7, -37.0, -132.4], [-392.8, 154.7, 154.0], [-172.4, -57.3, -151.4], [-114.7, 110.8, -178.8], [-46.7, 28.1, 162.1], [332.1, -108.8, 63.7], [266.4, -94.1, -178.2]]}

Relaxed:
{"atoms": ["C", "C", "C", "C", "C", "C", "O", "C", "C", "O", "H", "H", "H", "H", "H", "H"],
 "positions": [[-322.8, 126.6, 67.7], [-240.2, 88.3, -11.0], [-140.2, 41.9, -106.2], [-10.9, 0.1, -42.6], [18.8, -0.2, 88.3], [149.6, -44.3, 136.0], [180.9, -46.3, 254.1], [239.5, -85.8, 28.4], [199.4, -81.5, -99.3], [76.5, -39.8, -138.6], [-395.9, 160.6, 136.9], [-179.3, -42.8, -163.0], [-118.7, 120.5, -178.9], [-55.1, 32.9, 159.6], [338.8, -120.1, 52.7], [259.6, -110.2, -183.9]]}

# CC(C)(C)Cc1cccc(N=[N+]=[N-])c1

791 zJ higher:
{"atoms": ["C", "C", "C", "C", "C", "C", "C", "C", "C", "C", "N", "N", "N", "C", "H", "H", "H", "H", "H", "H", "H", "H", "H", "H", "H", "H", "H", "H", "H"],
 "positions": [[-187.1, 60.8, 96.5], [-56.7, 156.9, 91.7], [-48.1, 229.4, -40.8], [-43.8, 238.9, 209.1], [76.4, 62.3, 96.3], [86.4, -46.4, -23.2], [164.7, 2.4, -122.4], [180.6, -70.0, -237.3], [122.1, -222.7, -228.2], [38.4, -250.2, -123.7], [-6.0, -393.5, -115.5], [-61.1, -415.9, -12.5], [-130.4, -463.3, 70.6], [35.6, -172.6, -19.0], [-269.7, 118.6, 89.1], [-190.1, -14.6, 1.2], [-179.2, -9.5, 166.0], [-131.3, 294.3, -48.3], [-60.6, 159.5, -133.5], [37.9, 288.0, -45.9], [-156.0, 292.9, 210.5], [-60.9, 177.4, 300.0], [27.9, 307.9, 219.6], [53.1, -8.4, 193.8], [152.6, 125.1, 87.0], [214.8, 96.8, -132.8], [230.9, -48.7, -331.5], [138.3, -292.9, -318.3], [-10.1, -197.8, 84.7]]}

Relaxed:
{"atoms": ["C", "C", "C", "C", "C", "C", "C", "C", "C", "C", "N", "N", "N", "C", "H", "H", "H", "H", "H", "H", "H", "H", "H", "H", "H", "H", "H", "H", "H"],
 "positions": [[-182.5, 60.3, 85.7], [-55.5, 144.9, 87.8], [-50.3, 231.5, -37.8], [-57.3, 235.1, 210.9], [69.8, 55.2, 97.9], [90.7, -40.4, -16.4], [164.0, -2.6, -128.9], [180.7, -90.4, -235.6], [125.1, -217.5, -231.6], [52.9, -256.1, -119.2], [-0.4, -388.0, -121.5], [-64.8, -421.9, -21.9], [-125.6, -464.0, 64.1], [35.9, -168.5, -12.3], [-270.5, 124.7, 83.4], [-185.9, -4.4, -1.9], [-189.3, -2.4, 174.9], [-136.2, 298.8, -40.4], [-52.3, 170.6, -128.1], [40.2, 292.4, -39.7], [-144.5, 300.6, 209.3], [-61.0, 176.0, 302.6], [32.1, 297.7, 214.6], [63.6, -1.2, 191.2], [157.3, 120.3, 105.9], [208.5, 95.9, -132.8], [237.9, -59.9, -322.0], [137.1, -287.1, -313.3], [-19.9, -199.8, 75.2]]}

# CO/C=C/CP(C)C

655 zJ higher:
{"atoms": ["C", "O", "C", "C", "C", "P", "C", "C", "H", "H", "H", "H", "H", "H", "H", "H", "H", "H", "H", "H", "H"],
 "positions": [[-130.2, -46.5, -345.4], [-46.9, 48.5, -313.8], [-32.9, 87.8, -176.5], [-87.9, 15.6, -63.0], [-59.9, 53.3, 74.4], [27.8, -104.6, 171.0], [70.7, -0.7, 322.6], [192.6, -50.7, 83.6], [-136.5, -59.7, -449.3], [-84.8, -137.9, -286.5], [-236.1, -51.3, -307.8], [21.7, 162.4, -149.4], [-152.9, -76.4, -76.8], [-168.1, 70.6, 145.8], [-12.2, 142.6, 85.0], [81.3, 109.6, 310.0], [-50.1, 2.5, 373.4], [119.0, -60.7, 385.8], [200.4, -67.2, -17.8], [224.4, 63.6, 92.9], [273.2, -110.5, 132.7]]}

Relaxed:
{"atoms": ["C", "O", "C", "C", "C", "P", "C", "C", "H", "H", "H", "H", "H", "H", "H", "H", "H", "H", "H", "H", "H"],
 "positions": [[-130.3, -54.7, -337.0], [-49.5, 56.2, -303.1], [-36.7, 81.0, -170.5], [-91.3, 13.5, -68.9], [-65.5, 50.8, 73.7], [29.3, -81.4, 162.2], [49.7, 3.2, 324.1], [195.5, -49.5, 91.2], [-130.8, -60.3, -445.3], [-89.1, -146.8, -295.4], [-232.2, -41.3, -300.2], [26.3, 167.4, -153.9], [-153.6, -73.1, -86.9], [-159.8, 63.5, 127.6], [-11.0, 145.4, 79.7], [88.9, 104.4, 312.4], [-46.5, 8.0, 375.1], [117.9, -54.1, 386.9], [194.4, -73.5, -15.1], [225.4, 54.7, 103.7], [268.9, -113.7, 139.6]]}